Calculated conformers (gas phase, atoms numbered as in the SMILES, hydrogens last, machine-learned potential, ±0.4 kJ/mol)

C=C/C=C\C=N\c1ccncc1

conformer	shape	energy above the lowest (kJ/mol)
1	C1-C2-C3-C4 -180°; C3-C4-C5-N6 -180°; C5-N6-C7-C8 92°	0.0
2	C1-C2-C3-C4 180°; C3-C4-C5-N6 10°; C5-N6-C7-C8 -134°	4.2
3	C1-C2-C3-C4 -44°; C3-C4-C5-N6 174°; C5-N6-C7-C8 136°	8.0
4	C1-C2-C3-C4 -44°; C3-C4-C5-N6 175°; C5-N6-C7-C8 -135°	8.1

C=C/C=N/Br

conformer	shape	energy above the lowest (kJ/mol)
1	C1-C2-C3-N4 -180°	0.0
2	C1-C2-C3-N4 0°	12.9